Conformers, computed (isolated molecules, atoms numbered as in the SMILES, hydrogens last, machine-learned potential, ±0.4 kJ/mol)

CN(C)[C@H]1CC[C@H](/C=N\O)NC1

| conformer | shape | relative energy (kJ/mol) |
| --- | --- | --- |
| 1 | C1-N2-C4-C5 180°; C6-C7-C8-N9 85°; C8-N9-O10-H26 179°; N2 on C4 equatorial; C8 on C7 equatorial | 0.0 |
| 2 | C1-N2-C4-C5 -70°; C6-C7-C8-N9 84°; C8-N9-O10-H26 178°; N2 on C4 equatorial; C8 on C7 equatorial | 1.5 |
| 3 | C1-N2-C4-C5 179°; C6-C7-C8-N9 -77°; C8-N9-O10-H26 -14°; N2 on C4 equatorial; C8 on C7 equatorial; hydrogen bond O10-H···N11 1.83 Å | 7.3 |
| 4 | C1-N2-C4-C5 56°; C6-C7-C8-N9 -173°; C8-N9-O10-H26 19°; N2 on C4 equatorial; C8 on C7 equatorial; hydrogen bond O10-H···N11 1.84 Å | 7.9 |
| 5 | C1-N2-C4-C5 162°; C6-C7-C8-N9 -71°; C8-N9-O10-H26 -179°; N2 on C4 equatorial; C8 on C7 equatorial; hydrogen bond N11-H···O10 2.16 Å | 11.8 |

O=C(CCCO)SCCO

| conformer | shape | relative energy (kJ/mol) |
| --- | --- | --- |
| 1 | O1-C2-C3-C4 81°; C2-C3-C4-C5 -49°; C3-C4-C5-O6 -50°; C4-C5-O6-H17 79°; O1-C2-S7-C8 -1°; hydrogen bond O6-H···O1 2.13 Å | 0.0 |
| 2 | O1-C2-C3-C4 -85°; C2-C3-C4-C5 69°; C3-C4-C5-O6 -73°; C4-C5-O6-H17 72°; O1-C2-S7-C8 6°; hydrogen bond O6-H···O1 2.00 Å | 1.5 |
| 3 | O1-C2-C3-C4 -8°; C2-C3-C4-C5 -177°; C3-C4-C5-O6 61°; C4-C5-O6-H17 68°; O1-C2-S7-C8 -3°; hydrogen bond O10-H···O1 2.05 Å | 2.2 |
| 4 | O1-C2-C3-C4 -55°; C2-C3-C4-C5 175°; C3-C4-C5-O6 -60°; C4-C5-O6-H17 -67°; O1-C2-S7-C8 -1° | 2.4 |
| 5 | O1-C2-C3-C4 -76°; C2-C3-C4-C5 74°; C3-C4-C5-O6 -75°; C4-C5-O6-H17 66°; O1-C2-S7-C8 0°; hydrogen bond O6-H···O1 1.99 Å; hydrogen bond O10-H···O1 1.95 Å | 4.7 |

CC(=O)CC(=N)c1ccc(C(F)(F)F)cc1

| conformer | shape | relative energy (kJ/mol) |
| --- | --- | --- |
| 1 | C1-C2-C4-C5 -83°; C2-C4-C5-N6 84°; C4-C5-C7-C8 -151°; C9-C10-C11-F12 -164° | 0.0 |
| 2 | C1-C2-C4-C5 50°; C2-C4-C5-N6 -109°; C4-C5-C7-C8 179°; C9-C10-C11-F12 -85° | 0.9 |
| 3 | C1-C2-C4-C5 54°; C2-C4-C5-N6 -108°; C4-C5-C7-C8 179°; C9-C10-C11-F12 -151° | 0.9 |
| 4 | C1-C2-C4-C5 -59°; C2-C4-C5-N6 124°; C4-C5-C7-C8 -24°; C9-C10-C11-F12 14° | 4.0 |
| 5 | C1-C2-C4-C5 -59°; C2-C4-C5-N6 124°; C4-C5-C7-C8 -24°; C9-C10-C11-F12 -36° | 4.1 |

C/C=C/[C@H](C=O)C(C)C

| conformer | shape | relative energy (kJ/mol) |
| --- | --- | --- |
| 1 | C2-C3-C4-C5 -107°; C3-C4-C5-O6 -105°; C3-C4-C7-C8 -177° | 0.0 |
| 2 | C2-C3-C4-C5 -115°; C3-C4-C5-O6 -130°; C3-C4-C7-C8 52° | 1.6 |
| 3 | C2-C3-C4-C5 30°; C3-C4-C5-O6 -133°; C3-C4-C7-C8 -67° | 4.3 |
| 4 | C2-C3-C4-C5 94°; C3-C4-C5-O6 105°; C3-C4-C7-C8 -63° | 4.9 |
| 5 | C2-C3-C4-C5 -121°; C3-C4-C5-O6 139°; C3-C4-C7-C8 -170° | 6.9 |

N#CN1CCNCC1

| conformer | shape | relative energy (kJ/mol) |
| --- | --- | --- |
| 1 | differs in other angles | 0.0 |
| 2 | differs in other angles | 2.5 |
| 3 | differs in other angles | 5.4 |
| 4 | differs in other angles | 29.2 |

O=C(O)C/C=C(/O)CBr

| conformer | shape | relative energy (kJ/mol) |
| --- | --- | --- |
| 1 | O1-C2-O3-H10 1°; O1-C2-C4-C5 -88°; C2-C4-C5-C6 79°; C5-C6-O7-H14 -155°; C5-C6-C8-Br9 128° | 0.0 |
| 2 | O1-C2-O3-H10 -1°; O1-C2-C4-C5 95°; C2-C4-C5-C6 -88°; C5-C6-O7-H14 6°; C5-C6-C8-Br9 -94° | 1.4 |
| 3 | O1-C2-O3-H10 1°; O1-C2-C4-C5 -103°; C2-C4-C5-C6 -91°; C5-C6-O7-H14 154°; C5-C6-C8-Br9 -128° | 2.3 |
| 4 | O1-C2-O3-H10 0°; O1-C2-C4-C5 -8°; C2-C4-C5-C6 -132°; C5-C6-O7-H14 3°; C5-C6-C8-Br9 -98° | 2.7 |
| 5 | O1-C2-O3-H10 -1°; O1-C2-C4-C5 91°; C2-C4-C5-C6 99°; C5-C6-O7-H14 -5°; C5-C6-C8-Br9 92° | 2.8 |